Bonds broken and formed, computed (isolated molecules, 298.15 K, bond dissociation enthalpies in kJ/mol, ±2 kJ/mol):

C=CCN(C)C(=O)CC + Cl -> C=CCN(C)C(=O)CCCl + [H][H]: ΔH 64.4 kJ/mol
  broken: C-H in C=CCN(C)C(=O)CC 425.5, Cl-H in Cl 431.1
  formed: C-Cl in C=CCN(C)C(=O)CCCl 356.8, H-H in [H][H] 435.4